Conformers (calculated, isolated molecules, atoms numbered as in the SMILES, hydrogens last, from a machine-learned potential, ±0.1 kcal/mol)

O[C@@H](CC(F)(F)F)[C@H](O)Cc1ccccc1:

conformer,shape,relative energy (kcal/mol)
1,H17-O1-C2-C3 -174°; O1-C2-C3-C4 -176°; C2-C3-C4-F5 169°; O1-C2-C8-O9 57°; C2-C8-O9-H22 -174°; hydrogen bond O1-H···O9 2.18 Å,0.00
2,H17-O1-C2-C3 56°; O1-C2-C3-C4 -74°; C2-C3-C4-F5 58°; O1-C2-C8-O9 -179°; C2-C8-O9-H22 -172°,0.08
3,H17-O1-C2-C3 57°; O1-C2-C3-C4 -76°; C2-C3-C4-F5 176°; O1-C2-C8-O9 -62°; C2-C8-O9-H22 54°,0.39
4,H17-O1-C2-C3 -176°; O1-C2-C3-C4 -80°; C2-C3-C4-F5 -60°; O1-C2-C8-O9 59°; C2-C8-O9-H22 -171°,0.96
5,H17-O1-C2-C3 -75°; O1-C2-C3-C4 -59°; C2-C3-C4-F5 73°; O1-C2-C8-O9 -62°; C2-C8-O9-H22 173°,1.66

O[C@H](Cc1ccccc1)[C@H](O)CC(F)F:

conformer,shape,relative energy (kcal/mol)
1,H16-O1-C2-C3 -57°; O1-C2-C3-C4 58°; C2-C3-C4-C5 -96°; O1-C2-C10-O11 -56°; C2-C10-O11-H26 47°; hydrogen bond O11-H···O1 2.16 Å,0.00
2,H16-O1-C2-C3 -59°; O1-C2-C3-C4 61°; C2-C3-C4-C5 79°; O1-C2-C10-O11 -57°; C2-C10-O11-H26 45°; hydrogen bond O11-H···O1 2.16 Å,0.07
3,H16-O1-C2-C3 70°; O1-C2-C3-C4 177°; C2-C3-C4-C5 -80°; O1-C2-C10-O11 63°; C2-C10-O11-H26 -173°,1.11
4,H16-O1-C2-C3 -46°; O1-C2-C3-C4 59°; C2-C3-C4-C5 81°; O1-C2-C10-O11 64°; C2-C10-O11-H26 -54°,1.45
5,H16-O1-C2-C3 167°; O1-C2-C3-C4 -76°; C2-C3-C4-C5 -112°; O1-C2-C10-O11 -54°; C2-C10-O11-H26 179°; hydrogen bond O1-H···O11 2.12 Å,1.51

O[C@@H](CC(F)F)[C@H](O)Cc1ccccc1:

conformer,shape,relative energy (kcal/mol)
1,H16-O1-C2-C3 -175°; O1-C2-C3-C4 -66°; C2-C3-C4-F5 177°; O1-C2-C7-O8 58°; C2-C7-O8-H22 -172°,0.00
2,H16-O1-C2-C3 47°; O1-C2-C3-C4 -75°; C2-C3-C4-F5 60°; O1-C2-C7-O8 178°; C2-C7-O8-H22 -173°,1.19
3,H16-O1-C2-C3 163°; O1-C2-C3-C4 -62°; C2-C3-C4-F5 179°; O1-C2-C7-O8 -59°; C2-C7-O8-H22 48°,1.62
4,H16-O1-C2-C3 -171°; O1-C2-C3-C4 -65°; C2-C3-C4-F5 178°; O1-C2-C7-O8 56°; C2-C7-O8-H22 82°; hydrogen bond O1-H···O8 2.26 Å,2.39
5,H16-O1-C2-C3 52°; O1-C2-C3-C4 -171°; C2-C3-C4-F5 54°; O1-C2-C7-O8 178°; C2-C7-O8-H22 -75°,2.93

O[C@@H](Cc1ccccc1)[C@H](O)Cc1ccncc1:

conformer,shape,relative energy (kcal/mol)
1,H19-O1-C2-C3 -174°; O1-C2-C3-C4 178°; C2-C3-C4-C5 63°; O1-C2-C10-O11 58°; C2-C10-O11-H29 -176°; hydrogen bond O1-H···O11 2.22 Å,0.00
2,H19-O1-C2-C3 52°; O1-C2-C3-C4 -61°; C2-C3-C4-C5 -83°; O1-C2-C10-O11 178°; C2-C10-O11-H29 -177°,0.36
3,H19-O1-C2-C3 47°; O1-C2-C3-C4 -56°; C2-C3-C4-C5 -81°; O1-C2-C10-O11 -57°; C2-C10-O11-H29 51°,0.47
4,H19-O1-C2-C3 52°; O1-C2-C3-C4 -158°; C2-C3-C4-C5 -119°; O1-C2-C10-O11 -63°; C2-C10-O11-H29 51°,1.44
5,H19-O1-C2-C3 57°; O1-C2-C3-C4 64°; C2-C3-C4-C5 -83°; O1-C2-C10-O11 180°; C2-C10-O11-H29 -177°,2.14